Reaction thermochemistry (calculated, gas phase, 298.15 K, machine-learned potential, ±0.6 kcal/mol):

{"reaction": "C=CCC(O)CC = C=CC=CCC + O", "type": "loss of water", "delta_h_kcal_per_mol": 7.6}
{"reaction": "C=CCC(O)CC + C = C=CC + CCC(C)O", "type": "exchange of groups with methane", "delta_h_kcal_per_mol": 3.7}
{"reaction": "C=CCC(O)CC=C + ClCl = C=CCC(O)(Cl)CC=C + Cl", "type": "chlorination of a saturated carbon", "delta_h_kcal_per_mol": -35.6}
{"reaction": "C=CCC(O)CC=C + BrBr = C=CCC(O)CC(Br)CBr", "type": "addition of bromine to the C=C bond", "delta_h_kcal_per_mol": -30.6}